Bonds broken and formed (calculated, isolated molecules, 298.15 K, bond dissociation enthalpies in kcal/mol, machine-learned potential, ±0.6 kcal/mol)

CN(CC(F)(F)F)C(=O)CCc1ccccc1 + methane (C) → CCC(F)(F)F + CNC(=O)CCc1ccccc1: ΔH -6.1 kcal/mol
  broken: C-N in CN(CC(F)(F)F)C(=O)CCc1ccccc1 90.3, C-H in methane (C) 104.7
  formed: C-C in CCC(F)(F)F 93.9, N-H in CNC(=O)CCc1ccccc1 107.2

NC(=O)COC(=S)Cc1ccncc1 + chlorine (ClCl) → hydrogen chloride (Cl) + NC(=O)COC(=S)C(Cl)c1ccncc1: ΔH -24.8 kcal/mol
  broken: H-C in NC(=O)COC(=S)Cc1ccncc1 84.1, Cl-Cl in chlorine (ClCl) 57.8
  formed: H-Cl in hydrogen chloride (Cl) 103.0, C-Cl in NC(=O)COC(=S)C(Cl)c1ccncc1 63.7

CCN(C)C(=O)CC(C)=O + chlorine (ClCl) → CCN(CCl)C(=O)CC(C)=O + hydrogen chloride (Cl): ΔH -30.9 kcal/mol
  broken: C-H in CCN(C)C(=O)CC(C)=O 92.3, Cl-Cl in chlorine (ClCl) 57.8
  formed: C-Cl in CCN(CCl)C(=O)CC(C)=O 78.0, H-Cl in hydrogen chloride (Cl) 103.0